# Electron affinities of radicals, calculated (gas phase, 298.15 K, from a machine-learned potential, ±0.5 kcal/mol)

{"radical": "[CH2]C(=O)NC(C)CCCN", "anion": "[CH2-]C(=O)NC(C)CCCN", "electron_affinity_kcal_per_mol": 34.5}
{"radical": "[CH2]C(=O)NC(C)CCCc1ccccc1", "anion": "[CH2-]C(=O)NC(C)CCCc1ccccc1", "electron_affinity_kcal_per_mol": 40.1}
{"radical": "[CH2]C(=O)NC(C)CCCl", "anion": "[CH2-]C(=O)NC(C)CCCl", "electron_affinity_kcal_per_mol": 41.6}
{"radical": "[CH2]C(=O)NC(C)CCCO", "anion": "[CH2-]C(=O)NC(C)CCCO", "electron_affinity_kcal_per_mol": 43.6}
{"radical": "CC(=O)[N]C(C)CCCc1ccccc1", "anion": "CC(=O)[N-]C(C)CCCc1ccccc1", "electron_affinity_kcal_per_mol": 65.8}
{"radical": "CC(=O)[N]C(C)CCCN", "anion": "CC(=O)[N-]C(C)CCCN", "electron_affinity_kcal_per_mol": 66.9}
{"radical": "CC(=O)[N]C(C)CCCl", "anion": "CC(=O)[N-]C(C)CCCl", "electron_affinity_kcal_per_mol": 69.3}
{"radical": "CC(=O)[N]C(C)CCCO", "anion": "CC(=O)[N-]C(C)CCCO", "electron_affinity_kcal_per_mol": 71.3}